# Bond lengths and angles (calculated, gas phase, atoms numbered as in the SMILES, hydrogens last)

## C[C@@H]1CN[C@@]2(N)NCC[C@]12N

bond: length (Å)
C1-C2: 1.521
C2-C3: 1.576
C3-N4: 1.493
N4-C5: 1.447
C5-N6: 1.464
C5-N7: 1.451
N7-C8: 1.496
C8-C9: 1.564
C9-C10: 1.523
C10-N11: 1.472
C10-C2: 1.530
C10-C5: 1.536

angle: value (degrees)
C1-C2-C3: 113.6
C1-C2-C10: 117.4
C3-C2-C10: 100.5
C2-C3-N4: 109.5
C3-N4-C5: 101.5
N4-C5-N6: 105.1
N4-C5-N7: 120.4
N4-C5-C10: 104.6
N6-C5-N7: 114.2
N6-C5-C10: 111.6
N7-C5-C10: 100.5
C5-N7-C8: 103.7
N7-C8-C9: 106.5
C8-C9-C10: 100.7

## CC(C)(C)c1ccccc1C(=O)O

bond: length (Å)
C1-C2: 1.535
C2-C3: 1.533
C2-C4: 1.534
C2-C5: 1.534
C5:C6: 1.399
C6:C7: 1.390
C7:C8: 1.386
C8:C9: 1.386
C9:C10: 1.397
C10-C11: 1.492
C11=O12: 1.205
C11-O13: 1.351
C10:C5: 1.410

angle: value (degrees)
C1-C2-C3: 106.4
C1-C2-C4: 110.4
C1-C2-C5: 111.1
C3-C2-C4: 107.4
C3-C2-C5: 111.3
C4-C2-C5: 110.1
C2-C5-C6: 119.7
C2-C5-C10: 124.2
C6-C5-C10: 116.1
C5-C6-C7: 122.8
C6-C7-C8: 120.1
C7-C8-C9: 118.6
C8-C9-C10: 121.2
C9-C10-C11: 114.0

## C=C[C@@H](CCl)OC(=O)CCCO

bond: length (Å)
C1=C2: 1.329
C2-C3: 1.500
C3-C4: 1.514
C4-Cl5: 1.781
C3-O6: 1.432
O6-C7: 1.343
C7=O8: 1.208
C7-C9: 1.504
C9-C10: 1.533
C10-C11: 1.522
C11-O12: 1.417

angle: value (degrees)
C1-C2-C3: 125.3
C2-C3-C4: 110.2
C2-C3-O6: 112.1
C4-C3-O6: 106.2
C3-C4-Cl5: 111.4
C3-O6-C7: 116.5
O6-C7-O8: 123.6
O6-C7-C9: 111.4
O8-C7-C9: 125.0
C7-C9-C10: 113.0
C9-C10-C11: 114.4
C10-C11-O12: 113.3

## O=C[C@@H]1CCC(=O)[C@@H](S)C1

bond: length (Å)
O1=C2: 1.207
C2-C3: 1.510
C3-C4: 1.523
C4-C5: 1.533
C5-C6: 1.508
C6=O7: 1.209
C6-C8: 1.526
C8-S9: 1.808
C8-C10: 1.536
C10-C3: 1.532

angle: value (degrees)
O1-C2-C3: 124.9
C2-C3-C4: 112.7
C2-C3-C10: 110.0
C4-C3-C10: 111.7
C3-C4-C5: 111.7
C4-C5-C6: 111.1
C5-C6-O7: 122.9
C5-C6-C8: 113.7
O7-C6-C8: 123.4
C6-C8-S9: 113.1
C6-C8-C10: 109.0
S9-C8-C10: 111.5
C8-C10-C3: 111.6